Conformers (computed, isolated molecules, atoms numbered as in the SMILES, hydrogens last, from a machine-learned potential, ±0.4 kJ/mol)

CC(=O)NCNC(=O)[C@@H](N)CC(=O)O

conformer,shape,energy above the lowest (kJ/mol)
1,C1-C2-N4-C5 -179°; C2-N4-C5-N6 66°; N4-C5-N6-C7 61°; C5-N6-C7-O8 11°; N6-C7-C9-N10 -18°; hydrogen bond O14-H···O3 1.98 Å,0.0
2,C1-C2-N4-C5 173°; C2-N4-C5-N6 -80°; N4-C5-N6-C7 -67°; C5-N6-C7-O8 -2°; N6-C7-C9-N10 20°; hydrogen bond N10-H···O13 2.27 Å,0.6
3,C1-C2-N4-C5 170°; C2-N4-C5-N6 -75°; N4-C5-N6-C7 -69°; C5-N6-C7-O8 -2°; N6-C7-C9-N10 19°; hydrogen bond N10-H···O13 2.27 Å,1.0
4,C1-C2-N4-C5 -171°; C2-N4-C5-N6 70°; N4-C5-N6-C7 63°; C5-N6-C7-O8 9°; N6-C7-C9-N10 22°,8.3
5,C1-C2-N4-C5 -173°; C2-N4-C5-N6 71°; N4-C5-N6-C7 66°; C5-N6-C7-O8 6°; N6-C7-C9-N10 25°,12.6

CC(=O)NCNC(=O)[C@@H](N)CN

conformer,shape,energy above the lowest (kJ/mol)
1,C1-C2-N4-C5 -174°; C2-N4-C5-N6 78°; N4-C5-N6-C7 65°; C5-N6-C7-O8 6°; N6-C7-C9-N10 -13°,0.0
2,C1-C2-N4-C5 -174°; C2-N4-C5-N6 75°; N4-C5-N6-C7 67°; C5-N6-C7-O8 4°; N6-C7-C9-N10 27°; hydrogen bond N12-H···O8 2.20 Å,5.6
3,C1-C2-N4-C5 -172°; C2-N4-C5-N6 76°; N4-C5-N6-C7 67°; C5-N6-C7-O8 5°; N6-C7-C9-N10 -157°; hydrogen bond N6-H···N12 2.01 Å,5.7
4,C1-C2-N4-C5 172°; C2-N4-C5-N6 -78°; N4-C5-N6-C7 -66°; C5-N6-C7-O8 -6°; N6-C7-C9-N10 19°; hydrogen bond N12-H···O8 2.19 Å,6.3
5,C1-C2-N4-C5 -174°; C2-N4-C5-N6 74°; N4-C5-N6-C7 64°; C5-N6-C7-O8 6°; N6-C7-C9-N10 -76°; hydrogen bond N6-H···N12 2.05 Å,6.3

CC(=O)NCNC(=O)[C@@H](N)CO

conformer,shape,energy above the lowest (kJ/mol)
1,C1-C2-N4-C5 -170°; C2-N4-C5-N6 72°; N4-C5-N6-C7 69°; C5-N6-C7-O8 5°; N6-C7-C9-N10 32°,0.0
2,C1-C2-N4-C5 170°; C2-N4-C5-N6 -75°; N4-C5-N6-C7 -68°; C5-N6-C7-O8 -4°; N6-C7-C9-N10 25°,1.3
3,C1-C2-N4-C5 -174°; C2-N4-C5-N6 68°; N4-C5-N6-C7 72°; C5-N6-C7-O8 7°; N6-C7-C9-N10 160°; hydrogen bond O12-H···N10 2.21 Å,7.1
4,C1-C2-N4-C5 -174°; C2-N4-C5-N6 69°; N4-C5-N6-C7 69°; C5-N6-C7-O8 6°; N6-C7-C9-N10 -173°; hydrogen bond N10-H···O8 2.11 Å; hydrogen bond O12-H···N10 2.21 Å,11.6
5,C1-C2-N4-C5 -173°; C2-N4-C5-N6 66°; N4-C5-N6-C7 71°; C5-N6-C7-O8 8°; N6-C7-C9-N10 -177°,22.0